# Vibrations of C=CC/C(C=C)=N/O, C6H9NO (calculated, isolated molecules, harmonic)

Vibrational wavenumbers, cm⁻¹: 62, 91, 121, 173, 259, 309, 328, 397, 408, 468, 478, 586, 681, 757, 822, 911, 933, 938, 952, 1003, 1023, 1028, 1048, 1133, 1232, 1303, 1318, 1324, 1339, 1406, 1455, 1458, 1481, 1645, 1679, 1694, 3049, 3100, 3140, 3157, 3161, 3216, 3236, 3254, 3851
Zero-point energy: 87.8 kcal/mol
Entropy at 298.15 K (vibrations below 60 cm^-1 counted as 60): 385.8 J/(mol K)
Rotational constants (GHz): 3.341, 1.344, 1.034